**Calculated geometry and vibrations (gas phase, Å, at the energy minimum)**

CC(C)c1ccccc1NCc1cncnc1C(=O)O, C15H17N3O2:

37
C15H17N3O2
C 0.1363 -2.2441 -1.4982
C 0.1602 -2.3747 1.0184
H -1.9649 0.9699 -1.4886
H -1.5716 -3.6821 0.9910
H -1.3769 -0.1010 -3.6366
H -2.0944 0.7792 0.8001
C -1.4813 3.5816 0.6202
H 2.2212 0.7092 0.4460
C -0.2366 0.8938 1.5771
H -0.2466 -1.7868 1.8401
H 0.7191 -3.1564 -1.5065
H -0.9911 5.0799 -0.3561
H -0.2585 -4.2393 2.0362
C 0.4447 1.8964 0.6733
C 1.7207 1.6300 0.1709
N 2.3882 2.4425 -0.6450
C 1.6738 -2.4901 1.1907
N 0.5543 3.9383 -0.5728
C -0.4893 -3.7571 1.0860
C -0.1037 3.0996 0.2364
C -0.2666 -1.6911 -2.7066
H 0.5235 0.1925 1.9234
C -1.3763 0.0602 -1.4993
H 2.2909 4.2521 -1.6301
C 1.7655 3.5713 -0.9754
H -0.6538 1.3942 2.4470
O -2.2575 2.9313 1.2712
C -1.0438 -0.5387 -2.7062
C -0.2124 -1.6747 -0.2716
H 0.0151 -2.1610 -3.6380
H 2.1596 -1.5143 1.1657
H -0.1238 -4.4009 0.2853
O -1.7681 4.7946 0.1605
N -1.3187 0.1453 0.9387
H 1.9167 -2.9657 2.1411
C -0.9636 -0.4898 -0.2823
H 2.1098 -3.0941 0.3941

Vibrational wavenumbers, cm⁻¹: 21, 36, 46, 65, 85, 101, 114, 121, 152, 217, 220, 237, 248, 264, 290, 325, 342, 366, 398, 417, 452, 493, 514, 524, 532, 549, 578, 596, 658, 669, 718, 726, 765, 768, 773, 781, 806, 840, 856, 876, 888, 912, 935, 948, 960, 973, 994, 998, 1013, 1050, 1084, 1096, 1112, 1134, 1142, 1152, 1174, 1183, 1194, 1218, 1228, 1262, 1268, 1302, 1310, 1312, 1332, 1360, 1383, 1389, 1401, 1414, 1421, 1439, 1466, 1478, 1488, 1490, 1498, 1507, 1509, 1512, 1538, 1610, 1617, 1632, 1650, 1822, 3030, 3033, 3062, 3079, 3104, 3106, 3113, 3120, 3131, 3161, 3171, 3172, 3190, 3204, 3206, 3546, 3578
Zero-point energy: 798 kJ/mol
Entropy at 298.15 K (vibrations below 60 cm^-1 counted as 60): 568.8 J/(mol K)
Rotational constants (GHz): 0.569, 0.232, 0.226

C=C(C)C(=C)CO/C=C/B(O)O, C8H13BO3:

25
C8H13BO3
H 0.9830 -1.0523 4.1876
H 1.1464 -1.0304 -0.6545
H 1.4520 1.7927 -4.4489
C 1.0320 -2.2322 1.5673
H 1.4455 -2.7837 0.7350
H 0.9921 0.5948 0.0376
O -1.6724 1.3364 -4.2599
H -0.4786 -0.1462 4.5900
C -0.9195 0.2342 -1.7047
C 0.5516 -0.4059 0.0147
O -0.7806 -0.3182 -0.4871
B -0.3596 1.3154 -3.8840
C -0.0546 -0.2222 2.4955
H 1.0713 0.6928 -2.1990
H -0.5975 -1.7633 3.8923
H -1.9611 0.2487 -1.9963
O 0.5519 1.8344 -4.7689
C 0.0356 0.7222 -2.5142
H -1.7794 1.7243 -5.1301
C -0.0356 -0.8288 3.8689
H 1.0519 -2.7109 2.5347
C 0.5153 -1.0080 1.3879
H -0.6314 1.4488 1.3170
C -0.5762 0.9966 2.2957
H -0.9821 1.5609 3.1233

Vibrational wavenumbers, cm⁻¹: 31, 41, 57, 97, 115, 134, 186, 190, 238, 301, 332, 359, 393, 421, 450, 480, 495, 519, 550, 591, 642, 663, 696, 769, 787, 828, 887, 919, 932, 963, 992, 1000, 1004, 1014, 1022, 1036, 1049, 1070, 1189, 1217, 1272, 1273, 1360, 1380, 1405, 1407, 1418, 1432, 1444, 1462, 1491, 1508, 1522, 1653, 1660, 1690, 3021, 3036, 3074, 3098, 3132, 3158, 3159, 3169, 3201, 3248, 3249, 3868, 3901
Zero-point energy: 540 kJ/mol
Entropy at 298.15 K (vibrations below 60 cm^-1 counted as 60): 480.3 J/(mol K)
Rotational constants (GHz): 2.499, 0.320, 0.306

Nc1ccc(CCCc2ccc(Cl)cc2)cc1, C15H16ClN:

33
C15H16ClN
H 1.3325 1.2365 0.5245
H -3.0692 0.3545 -0.1832
H 4.6373 0.6707 -2.7128
C 2.6187 0.5771 -2.5431
Cl -0.3777 -0.6789 5.8166
H -3.3095 -0.7167 1.9703
C 1.3492 1.0506 -0.5421
H 0.8351 -1.4132 1.1855
H -2.3650 -0.0846 -1.7251
H -2.8183 -0.4966 4.3808
H 3.8432 0.4969 -4.1575
H 1.4439 0.3895 -4.3309
H -0.6966 0.8106 -3.2104
C -2.2894 -0.8199 2.3178
H -1.6552 2.1654 -0.9868
C -2.0252 -0.6945 3.6751
C 0.0310 -1.2135 1.8816
C -2.1282 0.0964 -0.6745
H 1.3256 -1.2027 3.6069
H -0.6606 -1.4766 -0.6012
H -2.2939 -1.9983 -0.2295
N 3.8321 0.2814 -3.1744
C 0.1504 1.0499 -1.2509
C 2.5674 0.8194 -1.1715
H -0.9869 1.5028 0.4907
C 1.4227 0.5757 -3.2645
C -0.7180 -0.8324 4.1240
C -1.1692 1.2836 -0.5631
C 0.2144 0.8103 -2.6246
C -1.5714 -1.1948 -0.0708
H 3.4839 0.8244 -0.5951
C 0.3161 -1.0945 3.2385
C -1.2695 -1.0787 1.3998

Vibrational wavenumbers, cm⁻¹: 15, 26, 47, 52, 80, 130, 157, 228, 266, 272, 300, 320, 357, 372, 392, 410, 416, 419, 446, 492, 526, 553, 638, 644, 650, 653, 715, 723, 745, 790, 814, 830, 833, 842, 849, 860, 893, 952, 963, 972, 982, 999, 1020, 1034, 1036, 1078, 1100, 1119, 1123, 1143, 1172, 1189, 1197, 1199, 1232, 1235, 1296, 1302, 1309, 1325, 1337, 1354, 1369, 1385, 1389, 1439, 1470, 1488, 1493, 1495, 1531, 1559, 1620, 1633, 1647, 1657, 1675, 3028, 3034, 3040, 3069, 3081, 3088, 3162, 3164, 3174, 3179, 3180, 3182, 3208, 3210, 3563, 3664
Zero-point energy: 720 kJ/mol
Entropy at 298.15 K (vibrations below 60 cm^-1 counted as 60): 523.9 J/(mol K)
Rotational constants (GHz): 0.836, 0.190, 0.165

FC(F)(F)CC[C@H](S)CBr, C5H8BrF3S:

18
C5H8BrF3S
F -0.2809 0.2070 3.1224
C -0.3613 0.0219 0.2214
C 0.1811 -0.5336 -1.0897
H -1.1859 0.7056 0.0067
H -1.7849 -0.8987 -1.9159
Br -1.1718 -3.0554 -0.8298
H -0.4686 -1.7173 -2.7836
C 0.1637 1.2163 2.3618
H -0.7703 -0.8094 0.7958
H 1.0910 -1.1044 -0.9041
F 1.1008 1.8588 3.0675
C 0.7032 0.7327 1.0453
H 1.5329 0.0615 1.2672
H 1.1034 1.5994 0.5218
H 1.2436 0.1749 -3.1047
C -0.8290 -1.4031 -1.8103
S 0.5935 0.8788 -2.1714
F -0.8607 2.0648 2.1996

Vibrational wavenumbers, cm⁻¹: 22, 45, 88, 116, 129, 156, 204, 228, 260, 339, 360, 382, 458, 544, 571, 643, 660, 711, 806, 853, 858, 892, 1010, 1039, 1071, 1098, 1142, 1178, 1199, 1232, 1265, 1289, 1300, 1332, 1356, 1390, 1438, 1481, 1487, 1506, 2705, 3045, 3072, 3077, 3101, 3104, 3132, 3175
Zero-point energy: 338 kJ/mol
Entropy at 298.15 K (vibrations below 60 cm^-1 counted as 60): 457.5 J/(mol K)
Rotational constants (GHz): 1.002, 0.355, 0.279

CC(=O)N[C@H]1C[C@@H](F)CO1, C6H10FNO2:

20
C6H10FNO2
C -1.0127 1.9896 -1.2296
C -1.5366 0.0430 -0.0268
O 0.3506 -2.5769 0.3160
H 1.4675 0.3572 0.0863
C 2.3786 -1.7500 1.2861
H 2.9014 -2.6606 1.0069
C -1.5273 1.5477 0.1188
C -0.3044 -0.2100 -0.8968
F -0.6029 1.9128 1.0983
H 3.0414 -0.8964 1.1649
H -1.8379 2.0726 -1.9412
C 1.1263 -1.6434 0.4542
H -0.4431 -1.0595 -1.5612
H -0.4820 2.9369 -1.1751
H -1.4900 -0.4857 0.9200
H -2.4371 -0.2605 -0.5606
H 2.0932 -1.8358 2.3328
O -0.1049 0.9728 -1.6523
H -2.4823 1.9896 0.3926
N 0.9022 -0.4434 -0.1333

Vibrational wavenumbers, cm⁻¹: 32, 42, 55, 90, 158, 185, 325, 365, 381, 390, 435, 485, 603, 644, 758, 822, 854, 880, 923, 977, 990, 1002, 1018, 1033, 1061, 1095, 1140, 1164, 1222, 1258, 1271, 1283, 1335, 1348, 1375, 1398, 1408, 1421, 1475, 1480, 1492, 1515, 1541, 1735, 3037, 3059, 3077, 3107, 3117, 3124, 3140, 3155, 3158, 3653
Zero-point energy: 431 kJ/mol
Entropy at 298.15 K (vibrations below 60 cm^-1 counted as 60): 423.0 J/(mol K)
Rotational constants (GHz): 2.543, 0.838, 0.791

CC(C)CN(C)/C=C/c1ccc(F)cc1, C13H18FN:

33
C13H18FN
C -0.2615 -1.4371 -0.3108
H -0.6873 1.7693 1.8209
C 1.2522 -3.0992 -1.3360
H -0.3224 4.2524 1.4414
C 0.9078 -2.3127 -0.2299
H -1.9266 2.8452 -0.7387
H 0.1852 1.5961 -1.1921
C -2.6286 0.1756 -0.4189
H 1.0110 2.5504 0.0373
H -2.0591 4.4262 1.1808
H -2.3221 0.3821 -1.4518
C 2.8298 -3.2366 0.9427
C 1.7117 -2.4135 0.9136
H -3.4819 0.8064 -0.1772
C -0.4640 -0.3766 0.4985
N -1.5770 0.4233 0.5345
H 0.2898 -0.0995 1.2264
C -1.1295 2.8463 0.0114
C 3.1367 -3.9842 -0.1795
C 2.3613 -3.9359 -1.3219
H -0.9198 5.0022 -0.0367
H 3.4473 -3.3182 1.8250
H 0.6427 -3.0462 -2.2286
H 2.6260 -4.5400 -2.1769
H 0.4119 3.3316 -1.4252
F 4.2131 -4.7932 -0.1514
H -0.9739 -1.6620 -1.0938
H 1.4502 -1.8616 1.8058
C -1.4623 1.7731 1.0500
H -2.4051 2.0321 1.5397
C -1.1109 4.2110 0.6873
C 0.1928 2.5608 -0.6865
H -2.9375 -0.8677 -0.3595

Vibrational wavenumbers, cm⁻¹: 28, 35, 51, 77, 92, 140, 188, 215, 224, 238, 257, 273, 290, 324, 344, 387, 410, 413, 422, 448, 484, 507, 534, 607, 647, 722, 797, 800, 823, 829, 851, 864, 901, 920, 935, 950, 962, 965, 969, 981, 1032, 1104, 1113, 1142, 1154, 1160, 1177, 1206, 1224, 1255, 1262, 1271, 1311, 1324, 1334, 1338, 1376, 1390, 1396, 1408, 1427, 1429, 1444, 1463, 1485, 1493, 1495, 1501, 1512, 1517, 1525, 1552, 1633, 1656, 1692, 2981, 3016, 3019, 3026, 3029, 3070, 3073, 3097, 3102, 3113, 3119, 3125, 3161, 3176, 3180, 3187, 3212, 3213
Zero-point energy: 745 kJ/mol
Entropy at 298.15 K (vibrations below 60 cm^-1 counted as 60): 520.1 J/(mol K)
Rotational constants (GHz): 1.479, 0.210, 0.201